Acidities of C=CCC=CC(=O)CSC (computed, gas phase, 298.15 K, ±2 kJ/mol)

ion formed	atom	deprotonation enthalpy (kJ/mol)
C=CCC=CC(=O)[CH-]SC	C	1474.5